**Reaction thermochemistry (calculated, isolated molecules, 298.15 K, from a machine-learned potential, ±0.03 eV)**

reaction: type | reaction enthalpy (eV)
NC(CC=O)Cc1ccccc1 + nitric acid (O[N+](=O)[O-]) -> NC(CC=O)Cc1ccc([N+](=O)[O-])cc1 + water (O): nitration of the aromatic ring with nitric acid | -1.309
NC(CC=O)Cc1ccccc1 + hydrogen peroxide (OO) -> NC(CC(=O)O)Cc1ccccc1 + water (O): oxidation of the C(=O)-H group with hydrogen peroxide | -3.861